Conformers of C=C[C@H](C=O)C1CCC1 (computed, isolated molecules, atoms numbered as in the SMILES, hydrogens last, ±0.4 kJ/mol)

conformer,shape,relative energy (kJ/mol)
1,C1-C2-C3-C4 -112°; C2-C3-C4-O5 -114°; C2-C3-C6-C7 -171°,0.0
2,C1-C2-C3-C4 109°; C2-C3-C4-O5 114°; C2-C3-C6-C7 -173°,2.8
3,C1-C2-C3-C4 25°; C2-C3-C4-O5 -118°; C2-C3-C6-C7 -167°,3.4
4,C1-C2-C3-C4 -111°; C2-C3-C4-O5 -114°; C2-C3-C6-C7 -168°,3.4
5,C1-C2-C3-C4 -118°; C2-C3-C4-O5 141°; C2-C3-C6-C7 67°,7.6